Bond dissociation enthalpies, computed (isolated molecules, 298.15 K, machine-learned potential, ±0.5 kcal/mol)

N#CC1CCN(CN)C1

bond: radicals formed; bond dissociation enthalpy (kcal/mol)
C-C: [C]#N + NCN1C[CH]CC1; 118.0
C-N: N#CC1CC[N]C1 + [CH2]N; 74.1
C-N: [CH2]N1CCC(C#N)C1 + [NH2] (amino radical); 81.1
C-H: N#C[C]1CCN(CN)C1 + [H] (hydrogen atom); 89.2
C-H: N#CC1[CH]CN(CN)C1 + [H] (hydrogen atom); 99.0
C-H: N#CC1C[CH]N(CN)C1 + [H] (hydrogen atom); 91.2
C-H: N#CC1CCN([CH]N)C1 + [H] (hydrogen atom); 92.4
N-H: N#CC1CCN(C[NH])C1 + [H] (hydrogen atom); 100.7
C-H: N#CC1[CH]N(CN)CC1 + [H] (hydrogen atom); 91.3

CSc1cnc(S)nc1

C-S: [CH3] (methyl radical) + [S]c1cnc(S)nc1; 66.2
C-S: C[S] + Sc1nc[c]cn1; 87.6
C-S: CSc1cn[c]nc1 + [SH] (sulfanyl radical); 87.4
C-H: [CH2]Sc1cnc(S)nc1 + [H] (hydrogen atom); 94.3
C-H: CSc1[c]nc(S)nc1 + [H] (hydrogen atom); 106.0
S-H: CSc1cnc([S])nc1 + [H] (hydrogen atom); 88.7

CCc1ccc(C2CC2)s1

C-C: [CH3] (methyl radical) + [CH2]c1ccc(C2CC2)s1; 74.4
C-C: [CH2]C (ethyl radical) + [c]1ccc(C2CC2)s1; 106.9
C-C: CCc1cc[c]s1 + [CH]1CC1; 116.9
C-H: [CH2]Cc1ccc(C2CC2)s1 + [H] (hydrogen atom); 101.7
C-H: C[CH]c1ccc(C2CC2)s1 + [H] (hydrogen atom); 83.8
C-H: CCc1[c]cc(C2CC2)s1 + [H] (hydrogen atom); 115.0
C-H: CCc1c[c]c(C2CC2)s1 + [H] (hydrogen atom); 115.1
C-H: CCc1ccc([C]2CC2)s1 + [H] (hydrogen atom); 94.5
C-H: CCc1ccc(C2[CH]C2)s1 + [H] (hydrogen atom); 108.5

CS(=O)C1=CCCS1(=O)=O

C-S: [CH3] (methyl radical) + O=[S]C1=CCCS1(=O)=O; 54.1
C-S: C[S]=O + O=S1(=O)[C]=CCC1; 69.5
C-H: [CH2]S(=O)C1=CCCS1(=O)=O + [H] (hydrogen atom); 102.9
C-H: CS(=O)C1=[C]CCS1(=O)=O + [H] (hydrogen atom); 114.8
C-H: CS(=O)C1=C[CH]CS1(=O)=O + [H] (hydrogen atom); 85.3
C-H: CS(=O)C1=CC[CH]S1(=O)=O + [H] (hydrogen atom); 99.6

Nc1cccc(S(=O)(=O)NCC(F)(F)F)c1

C-N: [NH2] (amino radical) + O=S(=O)(NCC(F)(F)F)c1c[c]ccc1; 105.4
C-S: Nc1c[c]ccc1 + O=[S](=O)NCC(F)(F)F; 85.7
N-S: Nc1cccc([S](=O)=O)c1 + [NH]CC(F)(F)F; 73.4
C-N: [NH]S(=O)(=O)c1cccc(N)c1 + [CH2]C(F)(F)F; 89.3
C-C: [CH2]NS(=O)(=O)c1cccc(N)c1 + F[C](F)F; 93.3
C-F: Nc1cccc(S(=O)(=O)NC[C](F)F)c1 + [F] (fluorine atom); 127.5
N-H: [NH]c1cccc(S(=O)(=O)NCC(F)(F)F)c1 + [H] (hydrogen atom); 93.3
C-H: Nc1[c]ccc(S(=O)(=O)NCC(F)(F)F)c1 + [H] (hydrogen atom); 113.7
C-H: Nc1c[c]cc(S(=O)(=O)NCC(F)(F)F)c1 + [H] (hydrogen atom); 113.1
C-H: Nc1cc[c]c(S(=O)(=O)NCC(F)(F)F)c1 + [H] (hydrogen atom); 115.4
N-H: Nc1cccc(S(=O)(=O)[N]CC(F)(F)F)c1 + [H] (hydrogen atom); 101.8
C-H: Nc1cccc(S(=O)(=O)N[CH]C(F)(F)F)c1 + [H] (hydrogen atom); 95.4
C-H: Nc1[c]c(S(=O)(=O)NCC(F)(F)F)ccc1 + [H] (hydrogen atom); 114.9

N#CCC=NCC(N)=O

C-C: [C]#N + [CH2]C=NCC(N)=O; 106.9
C-C: [CH2]C#N + [CH]=NCC(N)=O; 82.7
C-N: [N]=CCC#N + [CH2]C(N)=O; 74.9
C-C: [CH2]N=CCC#N + N[C]=O; 76.7
C-N: N#CCC=NC[C]=O + [NH2] (amino radical); 102.0
C-H: N#C[CH]C=NCC(N)=O + [H] (hydrogen atom); 84.8
C-H: N#CC[C]=NCC(N)=O + [H] (hydrogen atom); 98.6
C-H: N#CCC=N[CH]C(N)=O + [H] (hydrogen atom); 84.6
N-H: N#CCC=NCC([NH])=O + [H] (hydrogen atom); 115.3